Conformers, calculated (gas phase, atoms numbered as in the SMILES, hydrogens last, ±0.4 kJ/mol)

CC(=O)Nc1cc(C2CC2)on1

conformer	shape	energy above the lowest (kJ/mol)
1	C1-C2-N4-C5 -179°; C2-N4-C5-C6 1°; C6-C7-C8-C9 12°	0.00
2	C1-C2-N4-C5 -1°; C2-N4-C5-C6 176°; C6-C7-C8-C9 6°	12.70
3	C1-C2-N4-C5 0°; C2-N4-C5-C6 -180°; C6-C7-C8-C9 35°	12.76
4	C1-C2-N4-C5 3°; C2-N4-C5-C6 -10°; C6-C7-C8-C9 -1°	15.86
5	C1-C2-N4-C5 0°; C2-N4-C5-C6 0°; C6-C7-C8-C9 36°	15.92

N/C=C\CCCl

conformer	shape	energy above the lowest (kJ/mol)
1	H7-N1-C2-C3 33°; C2-C3-C4-C5 -99°; C3-C4-C5-Cl6 68°	0.00
2	H7-N1-C2-C3 -152°; C2-C3-C4-C5 -83°; C3-C4-C5-Cl6 178°	0.61
3	H7-N1-C2-C3 -145°; C2-C3-C4-C5 -99°; C3-C4-C5-Cl6 70°	5.15
4	H7-N1-C2-C3 153°; C2-C3-C4-C5 113°; C3-C4-C5-Cl6 67°	5.71
5	H7-N1-C2-C3 37°; C2-C3-C4-C5 0°; C3-C4-C5-Cl6 -75°	12.29

CCc1nccnc1/N=C/[C@H]1CSC[C@H]2[C@H]1NCC[C@H]2C(=O)OC

conformer	shape	energy above the lowest (kJ/mol)
1	C1-C2-C3-N4 -94°; N7-C8-N9-C10 41°; N9-C10-C11-C12 -136°; C19-C20-C21-O22 19°; C20-C21-O23-C24 -178°	0.00
2	C1-C2-C3-N4 97°; N7-C8-N9-C10 36°; N9-C10-C11-C12 -139°; C19-C20-C21-O22 19°; C20-C21-O23-C24 -177°	2.55
3	C1-C2-C3-N4 -98°; N7-C8-N9-C10 -26°; N9-C10-C11-C12 -142°; C19-C20-C21-O22 19°; C20-C21-O23-C24 -177°	4.44
4	C1-C2-C3-N4 6°; N7-C8-N9-C10 40°; N9-C10-C11-C12 -139°; C19-C20-C21-O22 -156°; C20-C21-O23-C24 177°	9.27
5	C1-C2-C3-N4 -1°; N7-C8-N9-C10 -30°; N9-C10-C11-C12 -140°; C19-C20-C21-O22 -150°; C20-C21-O23-C24 177°	12.52

CCc1nccnc1/N=C/[C@H]1CSC[C@H]2[C@@H]1NCC[C@@H]2C(=O)OC

conformer	shape	energy above the lowest (kJ/mol)
1	C1-C2-C3-N4 96°; N7-C8-N9-C10 56°; N9-C10-C11-C12 -117°; C19-C20-C21-O22 -7°; C20-C21-O23-C24 179°; C10 on C11 axial; C20 on C15 equatorial; N17 on C16 axial; C14 on C15 axial; C11 on C16 equatorial; C21 on C20 axial	0.00
2	C1-C2-C3-N4 -96°; N7-C8-N9-C10 -38°; N9-C10-C11-C12 23°; C19-C20-C21-O22 10°; C20-C21-O23-C24 -179°; C10 on C11 axial; C20 on C15 equatorial; N17 on C16 axial; C14 on C15 axial; C11 on C16 equatorial; C21 on C20 axial	1.68
3	C1-C2-C3-N4 6°; N7-C8-N9-C10 39°; N9-C10-C11-C12 6°; C19-C20-C21-O22 -92°; C20-C21-O23-C24 -177°; C10 on C11 equatorial; C20 on C15 axial; N17 on C16 equatorial; C14 on C15 equatorial; C11 on C16 axial; C21 on C20 equatorial	4.02
4	C1-C2-C3-N4 98°; N7-C8-N9-C10 -33°; N9-C10-C11-C12 128°; C19-C20-C21-O22 -129°; C20-C21-O23-C24 178°; C10 on C11 axial; C20 on C15 equatorial; N17 on C16 axial; C14 on C15 axial; C11 on C16 equatorial; C21 on C20 axial	6.45

CN(C)/C=C(/O)Cc1ccccc1

conformer	shape	energy above the lowest (kJ/mol)
1	C1-N2-C4-C5 -126°; C4-C5-O6-H21 4°; C4-C5-C7-C8 -99°; C5-C7-C8-C9 99°	0.00
2	C1-N2-C4-C5 -111°; C4-C5-O6-H21 157°; C4-C5-C7-C8 -128°; C5-C7-C8-C9 -104°	1.03

CN[C@H]1CC[C@@H](N(O)[Si](C)(C)C)CCN1

conformer	shape	energy above the lowest (kJ/mol)
1	C1-N2-C3-C4 73°; C5-C6-N7-O8 67°; C6-N7-O8-H26 -102°; C6-N7-Si9-C10 41°	0.00
2	C1-N2-C3-C4 174°; C5-C6-N7-O8 53°; C6-N7-O8-H26 107°; C6-N7-Si9-C10 74°	3.63
3	C1-N2-C3-C4 71°; C5-C6-N7-O8 76°; C6-N7-O8-H26 -109°; C6-N7-Si9-C10 49°	3.72
4	C1-N2-C3-C4 -51°; C5-C6-N7-O8 52°; C6-N7-O8-H26 107°; C6-N7-Si9-C10 73°	6.00
5	C1-N2-C3-C4 73°; C5-C6-N7-O8 -71°; C6-N7-O8-H26 -106°; C6-N7-Si9-C10 169°	6.61